Computed heats of reaction (gas phase, 298.15 K, from a machine-learned potential, ±0.8 kcal/mol):

reaction: type | ΔH (kcal/mol) | Gibbs energy of reaction (kcal/mol)
- CSc1cccc(C(=O)NC[N+](=O)[O-])c1 + O[N+](=O)[O-] (nitric acid) ⇌ CSc1cccc(C(=O)NC[N+](=O)[O-])c1[N+](=O)[O-] + O (water): nitration of the aromatic ring with nitric acid | -22.0 | -20.4
- CSc1cccc(C(=O)NC[N+](=O)[O-])c1 + C (methane) ⇌ CSc1cccc(C)c1 + O=CNC[N+](=O)[O-]: exchange of groups with methane | 10.8 | 6.8
- CSc1cccc(C(=O)NC[N+](=O)[O-])c1 + O[N+](=O)[O-] (nitric acid) ⇌ CSc1ccc([N+](=O)[O-])c(C(=O)NC[N+](=O)[O-])c1 + O (water): nitration of the aromatic ring with nitric acid | -25.3 | -23.8
- CSc1cccc(C(=O)NC[N+](=O)[O-])c1 + O (water) ⇌ CSc1cccc(C(=O)O)c1 + NC[N+](=O)[O-]: hydrolysis of the C(=O)-N bond | 3.4 | 1.3
- Cc1cccc(C(=O)NCC#N)c1 + ClCl (chlorine) ⇌ Cc1ccc(Cl)c(C(=O)NCC#N)c1 + Cl (hydrogen chloride): chlorination of the aromatic ring | -26.9 | -26.1
- Cc1cccc(C(=O)NCC#N)c1 + ClCl (chlorine) ⇌ Cc1cc(C(=O)NCC#N)ccc1Cl + Cl (hydrogen chloride): chlorination of the aromatic ring | -29.9 | -28.7
- Cc1cccc(C(=O)NCC#N)c1 + O (water) ⇌ Cc1cccc(C(=O)O)c1 + N#CCN: hydrolysis of the C(=O)-N bond | 2.5 | 1.0
- Cc1cccc(C(=O)NCC#N)c1 + ClCl (chlorine) ⇌ Cc1cccc(C(=O)NC(Cl)C#N)c1 + Cl (hydrogen chloride): chlorination of a saturated carbon | -25.5 | -24.8
- Cc1cccc(C(=O)NCC(C)(C)C)c1 + O[N+](=O)[O-] (nitric acid) ⇌ Cc1cc(C(=O)NCC(C)(C)C)cc([N+](=O)[O-])c1 + O (water): nitration of the aromatic ring with nitric acid | -30.7 | -29.1
- Cc1cccc(C(=O)NCC(C)(C)C)c1 + O (water) ⇌ CC(C)(C)CN + Cc1cccc(C(=O)O)c1: hydrolysis of the C(=O)-N bond | 6.5 | 4.6
- Cc1cccc(C(=O)NCC(C)(C)C)c1 + ClCl (chlorine) ⇌ CC(C)(C)CNC(=O)c1cccc(CCl)c1 + Cl (hydrogen chloride): chlorination of a saturated carbon | -26.9 | -25.7
- Cc1cccc(C(=O)NCC(C)(C)C)c1 + C (methane) ⇌ CC(C)(C)CNC=O + Cc1cccc(C)c1: exchange of groups with methane | 8.8 | 5.3
- Cc1cccc(C(=O)NCC(N)=O)c1 + O (water) ⇌ Cc1cccc(C(=O)O)c1 + NCC(N)=O: hydrolysis of the C(=O)-N bond | 5.4 | 3.1
- Cc1cccc(C(=O)NCC(N)=O)c1 + O[N+](=O)[O-] (nitric acid) ⇌ Cc1cccc(C(=O)NCC(N)=O)c1[N+](=O)[O-] + O (water): nitration of the aromatic ring with nitric acid | -24.7 | -22.9
- Cc1cccc(C(=O)NCC(N)=O)c1 + O[N+](=O)[O-] (nitric acid) ⇌ Cc1cc(C(=O)NCC(N)=O)ccc1[N+](=O)[O-] + O (water): nitration of the aromatic ring with nitric acid | -27.7 | -26.5
- Cc1cccc(C(=O)NCC(N)=O)c1 + ClCl (chlorine) ⇌ NC(=O)CNC(=O)c1cccc(CCl)c1 + Cl (hydrogen chloride): chlorination of a saturated carbon | -26.7 | -25.5
- Cc1cccc(C(=O)NCC=O)c1 + C (methane) ⇌ CC=O (acetaldehyde) + CNC(=O)c1cccc(C)c1: exchange of groups with methane | 4.7 | 1.7
- Cc1cccc(C(=O)NCC=O)c1 + ClCl (chlorine) ⇌ Cc1cc(C(=O)NCC=O)ccc1Cl + Cl (hydrogen chloride): chlorination of the aromatic ring | -30.1 | -29.0
- Cc1cccc(C(=O)NCC=O)c1 + CO (methanol) ⇌ COC(O)CNC(=O)c1cccc(C)c1: addition of methanol to the carbonyl group | -14.1 | -0.4
- Cc1cccc(C(=O)NCC=O)c1 + OO (hydrogen peroxide) ⇌ Cc1cccc(C(=O)NCC(=O)O)c1 + O (water): oxidation of the C(=O)-H group with hydrogen peroxide | -87.8 | -86.5
- Cc1cccc(C(=O)NCN(C)C)c1 + ClCl (chlorine) ⇌ Cc1cc(Cl)cc(C(=O)NCN(C)C)c1 + Cl (hydrogen chloride): chlorination of the aromatic ring | -28.9 | -28.3
- Cc1cccc(C(=O)NCN(C)C)c1 + O (water) ⇌ CN(C)CN + Cc1cccc(C(=O)O)c1: hydrolysis of the C(=O)-N bond | 5.3 | 3.5
- Cc1cccc(C(=O)NCN(C)C)c1 + C (methane) ⇌ CN(C)CNC=O + Cc1cccc(C)c1: exchange of groups with methane | 9.3 | 5.7
- Cc1cccc(C(=O)NCN(C)C)c1 + ClCl (chlorine) ⇌ Cc1cccc(C(=O)NC(Cl)N(C)C)c1 + Cl (hydrogen chloride): chlorination of a saturated carbon | -33.0 | -32.6
- Cc1cccc(C(=O)NCN)c1 + C (methane) ⇌ Cc1cccc(C)c1 + NCNC=O: exchange of groups with methane | 9.0 | 5.9
- Cc1cccc(C(=O)NCN)c1 + ClCl (chlorine) ⇌ Cc1cccc(C(=O)NC(N)Cl)c1 + Cl (hydrogen chloride): chlorination of a saturated carbon | -31.1 | -30.5
- Cc1cccc(C(=O)NCN)c1 + O (water) ⇌ Cc1cccc(C(=O)O)c1 + NCN: hydrolysis of the C(=O)-N bond | 5.8 | 4.8
- Cc1cccc(C(=O)NCN)c1 + ClCl (chlorine) ⇌ NCNC(=O)c1cccc(CCl)c1 + Cl (hydrogen chloride): chlorination of a saturated carbon | -27.0 | -25.9
- Cc1cccc(C(=O)NCO)c1 + O[N+](=O)[O-] (nitric acid) ⇌ Cc1ccc([N+](=O)[O-])c(C(=O)NCO)c1 + O (water): nitration of the aromatic ring with nitric acid | -24.8 | -23.6
- Cc1cccc(C(=O)NCO)c1 + ClCl (chlorine) ⇌ Cc1cc(C(=O)NCO)ccc1Cl + Cl (hydrogen chloride): chlorination of the aromatic ring | -30.0 | -28.8
- Cc1cccc(C(=O)NCO)c1 + O[N+](=O)[O-] (nitric acid) ⇌ Cc1cccc(C(=O)NCO)c1[N+](=O)[O-] + O (water): nitration of the aromatic ring with nitric acid | -24.1 | -22.1
- Cc1cccc(C(=O)NCO)c1 + ClCl (chlorine) ⇌ Cc1cccc(C(=O)NC(O)Cl)c1 + Cl (hydrogen chloride): chlorination of a saturated carbon | -31.3 | -30.3